## Enthalpies of isomers (computed, isolated molecules, 298.15 K, from a machine-learned potential, ±0.7 kcal/mol)

### C16H13NO

| isomer | enthalpy above the lowest of these (kcal/mol) |
| --- | --- |
| Oc1ccc2ccc(Cc3ccccc3)nc2c1 | 0.0 |
| O=Cc1cccc2cc(Cc3ccccc3)[nH]c12 | 0.4 |
| N#Cc1ccc([C@H](O)/C=C/c2ccccc2)cc1 | 26.0 |

### C10H9FO2

| isomer | enthalpy above the lowest of these (kcal/mol) |
| --- | --- |
| CC(=O)/C=C(\O)c1ccc(F)cc1 | 0.0 |
| CC(=O)C(=O)Cc1ccc(F)cc1 | 7.8 |